Distorted molecules, calculated positions (Å) and forces (meV/Å, ±9). Atoms in the order of the SMILES, hydrogens last

C=C(/C=C\N)CF

Energy above the relaxed shape: 279 meV

atom  x (Å)   y (Å)   z (Å)   Fx (meV/Å)  Fy (meV/Å)  Fz (meV/Å)
C1    0.833   1.045   1.830   55          44          -70
C2    0.331   0.346   0.797   -112        -138        -237
C3    0.817   0.548   -0.562  109         -241        -1985
C4    0.408   0.038   -1.789  -3060       -1135       6006
N5    -0.694  -0.847  -1.920  1140        520         -808
C6    -0.684  -0.712  1.093   -62         -18         11
F7    -1.944  -0.356  0.579   26          -7          14
H8    1.601   1.792   1.678   0           -5          6
H9    0.489   0.878   2.839   -16         -10         14
H10   1.670   1.206   -0.655  69          84          156
H11   0.913   0.258   -2.619  1845        781         -3125
H12   -1.004  -0.903  -2.874  -187        -142        -11
H13   -1.460  -0.776  -1.270  180         262         46
H14   -0.811  -0.839  2.165   9           7           -7
H15   -0.419  -1.662  0.632   4           -2          -10

N[C@@H]1CC[C@H](Br)C1=O

Energy above the relaxed shape: 5970 meV

atom  x (Å)   y (Å)   z (Å)   Fx (meV/Å)  Fy (meV/Å)  Fz (meV/Å)
N1    0.296   -0.623  2.325   -8264       209         200
C2    -0.243  -0.274  0.756   -1038       -2016       3699
C3    0.340   -1.275  -0.350  -10240      976         1961
C4    -0.315  -0.373  -1.341  1522        -2001       -9906
C5    0.045   1.059   -1.244  -3333       3225        1791
Br6   1.936   1.667   -1.251  -1027       -727        -356
C7    -0.380  1.177   0.226   5735        -10611      -5945
O8    -0.579  1.995   0.911   -3400       11379       7898
H9    -0.197  0.089   3.023   1839        -1546       -2253
H10   1.093   -0.361  2.011   7654        2551        -510
H11   -1.268  -0.420  1.046   -943        -892        -826
H12   1.283   -1.255  -0.153  5940        -719        82
H13   -0.386  -2.207  -0.278  2619        1340        -59
H14   -1.424  -0.684  -1.679  2333        1259        1459
H15   0.196   -0.457  -2.557  -1234       -898        2725
H16   -0.673  1.826   -1.757  1836        -1530       38

C=C/C=C(/C(=O)C(N)=O)c1ccco1

Energy above the relaxed shape: 4809 meV

atom  x (Å)   y (Å)   z (Å)   Fx (meV/Å)  Fy (meV/Å)  Fz (meV/Å)
C1    -2.606  1.700   1.895   1636        -247        648
C2    -1.947  1.029   0.906   -6454       2465        1149
C3    -0.698  0.705   0.946   9351        -2981       4093
C4    0.089   -0.062  0.106   611         -19         -1760
C5    1.606   -0.241  0.291   -446        -1468       2446
O6    2.401   -0.764  -0.468  -664        775         -583
C7    2.193   -0.188  1.803   -2661       509         -1280
N8    3.474   -0.070  1.872   -313        524         4821
O9    1.504   -0.311  2.770   -1781       -228        1551
C10   -0.411  -0.542  -1.261  9582        -2676       6896
C11   0.172   -1.290  -2.185  4460        -5958       1766
C12   -0.644  -1.272  -3.268  512         -747        -63
C13   -1.625  -0.470  -3.058  480         3834        2986
O14   -1.148  0.169   -1.816  -13207      7651        -5193
H15   -2.019  1.898   2.833   -902        85          -984
H16   -3.621  2.040   1.781   -124        -104        163
H17   -2.487  0.755   0.080   -1418       -357        -2100
H18   -0.179  0.807   2.058   -1020       289         -3011
H19   3.932   0.025   2.761   -43         -182        -265
H20   3.885   -0.088  1.072   3966        -38         -5771
H21   0.908   -2.104  -1.954  -700        1153        -543
H22   -0.599  -1.894  -4.015  498         -3133       -4025
H23   -2.403  0.015   -3.521  -1361       850         -942

CO[C@@H]1O[C@H]1B(O)O

Energy above the relaxed shape: 2005 meV

atom  x (Å)   y (Å)   z (Å)   Fx (meV/Å)  Fy (meV/Å)  Fz (meV/Å)
C1    -2.207  -1.290  0.740   -4410       -431        2334
O2    -1.519  -0.090  0.791   211         -419        -584
C3    -0.316  -0.234  0.041   -5005       300         -277
O4    0.728   -0.680  0.746   1451        -1458       42
C5    0.608   0.765   0.426   3453        -1532       -5518
B6    1.669   1.127   -0.757  0           1192        2494
O7    2.416   0.152   -1.295  -313        -4139       1417
O8    1.928   2.482   -0.931  1191        -1058       -3027
H9    -3.307  -1.222  1.286   2467        642         -1440
H10   -1.822  -2.039  1.404   1029        -647        -156
H11   -2.470  -1.669  -0.245  518         41          -299
H12   -0.680  -0.632  -0.976  1629        585         1189
H13   0.587   1.261   1.274   -1037       2660        3592
H14   2.263   -0.823  -0.754  246         4278        -2143
H15   2.523   2.568   -1.770  -1432       -14         2376